## Tautomers (computed, gas phase, 298.15 K, from a machine-learned potential, ±0.016 eV)

tautomer A: tautomer B; ΔH (A to B) (eV); ΔG (A to B) (eV)
C=CC=C(O)N(C)C: C=CCC(=O)N(C)C; -0.760; -0.810